# Isomers, calculated (isolated molecules, 298.15 K)

## C5H8FNO2 (±0.4 kcal/mol)

| isomer | relative enthalpy (kcal/mol) |
| --- | --- |
| CC(=O)NC(=O)CCF | 0.0 |
| CC(=O)OC/N=C/CF | 27.8 |
| N[C@H]1C(=O)OC[C@@H]1CF | 14.4 |
| COC(=O)[C@H]1C[N@]1CF | 43.6 |
| N=C(C[C@H]1CO1)OCF | 52.9 |
| COC(=O)C/N=C/CF | 33.7 |

## C8H14OS (±0.2 kcal/mol)

| isomer | relative enthalpy (kcal/mol) |
| --- | --- |
| C1C[C@H]2COCSC[C@@H]2C1 | 1.3 |
| C1C[C@H]2COCSC[C@H]2C1 | 0.0 |

## C14H16N2O3 (±0.3 kcal/mol)

| isomer | relative enthalpy (kcal/mol) |
| --- | --- |
| O=C(O)[C@H]1CCC[C@H]2Cc3ccc(/C=N/O)nc3[C@@H]21 | 0.0 |
| O=C(O)[C@H]1CCC[C@@H]2Cc3ccc(/C=N/O)nc3[C@H]21 | 1.0 |
| O=C(O)[C@H]1CCC[C@H]2Cc3ccc(/C=N/O)nc3[C@H]21 | 3.0 |
| O=C(O)[C@H]1CCC[C@H]2Cc3ccc(/C=N\O)nc3[C@@H]21 | 2.1 |

## C7H13NO2 (±0.5 kcal/mol)

| isomer | relative enthalpy (kcal/mol) |
| --- | --- |
| C=C[C@H](CN)CC(=O)OC | 1.4 |
| COC[C@H]1CC[C@H](N)C1=O | 3.3 |
| COCC(=O)NCC1CC1 | 14.2 |
| CC#CC[C@](N)(O)COC | 34.3 |
| CC(=O)CC(=N)CCCO | 0.0 |
| C=CCC(=N)OCCCO | 13.7 |

## C17H15Cl (±0.3 kcal/mol)

| isomer | relative enthalpy (kcal/mol) |
| --- | --- |
| C=C(/C=C\c1ccc(Cl)cc1)Cc1ccccc1 | 3.8 |
| C=C(/C=C/c1ccc(Cl)cc1)Cc1ccccc1 | 0.0 |

## C11H22N2 (±0.2 kcal/mol)

| isomer | relative enthalpy (kcal/mol) |
| --- | --- |
| NN[C@H]1CCC[C@@H]2CCCC[C@@H]2C1 | 5.1 |
| NN[C@H]1CCC[C@H]2CCCC[C@H]2C1 | 2.8 |
| NN[C@H]1CCC[C@@H]2CCCC[C@H]2C1 | 0.0 |
| NN[C@H]1CCC[C@H]2CCCC[C@@H]2C1 | 1.0 |

## C9H19N3O2S (±0.2 kcal/mol)

| isomer | relative enthalpy (kcal/mol) |
| --- | --- |
| C[C@H]1CCN[C@]2(S(N)(=O)=O)CCNC[C@@H]12 | 8.8 |
| C[C@H]1CCN[C@]2(S(N)(=O)=O)CCNC[C@H]12 | 1.6 |
| C[C@H]1CCN[C@@]2(S(N)(=O)=O)CCNC[C@@H]12 | 0.0 |
| C[C@H]1CCN[C@@]2(S(N)(=O)=O)CCNC[C@H]12 | 2.4 |

## C14H17N3OS (±0.3 kcal/mol)

| isomer | relative enthalpy (kcal/mol) |
| --- | --- |
| O[C@H](c1cnns1)[C@H]1CCCc2ccncc2CC1 | 0.0 |
| O[C@H](c1cnns1)[C@@H]1CCCc2ccncc2CC1 | 0.1 |